Geometry of Cl[C@@]1(/C=N/[C@H]2CC[C@@H]3[C@H]2C[C@H]2CNC[C@@H]23)CCN1, C14H22ClN3 (computed, gas phase, Å, at the energy minimum):

Rotational constants (GHz): 0.605, 0.238, 0.215

40
Cl[C@@]1(/C=N/[C@H]2CC[C@@H]3[C@H]2C[C@H]2CNC[C@@H]23)CCN1 C14H22ClN3
Cl 0.595 3.433 -2.712
C -0.542 3.013 -1.372
C 0.328 2.499 -0.260
N 0.102 1.367 0.256
C 0.982 0.923 1.327
C 0.116 0.518 2.521
C -0.385 -0.872 2.138
C 0.865 -1.554 1.577
C 1.717 -0.389 0.943
C 1.823 -0.693 -0.576
C 0.628 -1.600 -0.805
C 0.454 -2.602 -1.925
N -0.533 -3.544 -1.336
C -0.506 -3.430 0.148
C 0.674 -2.513 0.409
C -1.529 4.118 -0.963
C -2.579 2.990 -0.963
N -1.638 2.159 -1.755
H 1.147 3.153 0.057
H 1.698 1.713 1.581
H 0.747 0.457 3.411
H -0.678 1.239 2.715
H -1.150 -0.777 1.365
H -0.819 -1.416 2.975
H 1.413 -2.020 2.397
H 2.709 -0.346 1.392
H 2.747 -1.239 -0.778
H 1.827 0.210 -1.184
H -0.283 -0.996 -0.739
H 0.060 -2.174 -2.845
H 1.413 -3.084 -2.149
H -0.345 -4.491 -1.627
H -0.411 -4.412 0.612
H -1.438 -2.982 0.499
H 1.590 -3.109 0.312
H -1.676 4.837 -1.762
H -1.322 4.624 -0.024
H -3.521 3.190 -1.467
H -2.765 2.595 0.037
H -1.514 1.206 -1.430